Enthalpies of isomers (calculated, gas phase, 298.15 K):

**C10H20N2O2 (±0.01 eV)**

isomer: ΔH relative to the lowest isomer listed (eV)
CCC[N@@]1[C@H](N(C)C)[C@@]1(C)C(=O)OC: 0.000
CCC[N@@]1[C@H](N(C)C)[C@]1(C)C(=O)OC: 0.099
CCC[N@@]1[C@@H](N(C)C)[C@@]1(C)C(=O)OC: 0.197
CCC[N@@]1[C@@H](N(C)C)[C@]1(C)C(=O)OC: 0.150

**C10H7BrS (±0.02 eV)**

Sc1cccc2ccc(Br)cc12: 0.025
Brc1ccc(-c2cccs2)cc1: 0.365
Brc1cccc(-c2cccs2)c1: 0.362
Brc1ccc(-c2ccccc2)s1: 0.508
Sc1ccc2cccc(Br)c2c1: 0.000

**C8H9NO4S (±0.01 eV)**

O=S(=O)(CO)c1cccc(/C=N\O)c1: 0.097
O=S(=O)(CO)c1cccc(/C=N/O)c1: 0.000

**C10H10F3NO (±0.011 eV)**

Nc1ccc(C/C=C\OC(F)(F)F)cc1: 0.007
Nc1ccc(C/C=C/OC(F)(F)F)cc1: 0.000